Electron affinities of radicals, computed (isolated molecules, 298.15 K, ±2 kJ/mol)

radical: anion | electron affinity (kJ/mol)
O=S(=O)([N]c1ccccc1)c1ccc2ncccc2c1: O=S(=O)([N-]c1ccccc1)c1ccc2ncccc2c1 | 312.8
CC(CCCl)OC(=O)[CH]B(O)O: CC(CCCl)OC(=O)[CH-]B(O)O | 262.6
CC(CCCl)OC(=O)CB([O])O: CC(CCCl)OC(=O)CB([O-])O | 342.6
CSC1=CC=C(Cl)[N]1: CSc1ccc(Cl)[n-]1 | 221.0
[CH2]C(=O)Nc1ccncc1NC(C)=O: [CH2-]C(=O)Nc1ccncc1NC(C)=O | 255.1
CC(=O)[N]c1ccncc1NC(C)=O: CC(=O)[N-]c1ccncc1NC(C)=O | 326.0
CC(=O)[N]c1cnccc1NC(C)=O: CC(=O)[N-]c1cnccc1NC(C)=O | 311.5
[CH2]C(=O)Nc1cnccc1NC(C)=O: [CH2-]C(=O)Nc1cnccc1NC(C)=O | 258.2
[C]#CC1CCCC(S)N1: [C-]#CC1CCCC(S)N1 | 312.1
C#CC1CCCC([S])N1: C#CC1CCCC([S-])N1 | 230.8
Cc1nc(S[CH]C=O)cnc1NO: Cc1nc(S[CH-]C=O)cnc1NO | 215.6
Cc1nc(SCC=O)cnc1[N]O: Cc1nc(SCC=O)cnc1[N-]O | 236.9
Cc1nc(SCC=O)cnc1N[O]: Cc1nc(SCC=O)cnc1N[O-] | 176.6
[CH2]C(=O)OC(COC)COC(F)(F)F: [CH2-]C(=O)OC(COC)COC(F)(F)F | 212.9
[CH2]C(=O)OC1CCC(O)CC1: [CH2-]C(=O)OC1CCC(O)CC1 | 185.1
CC(=O)OC1CCC([O])CC1: CC(=O)OC1CCC([O-])CC1 | 211.9
CC(C)C=C[CH]C(N)=O: CC(C)C=C[CH-]C(N)=O | 143.6
CC(C)C=CCC([NH])=O: CC(C)C=CCC([NH-])=O | 277.6
COC[N]C(=O)c1cccc(CO)c1: COC[N-]C(=O)c1cccc(CO)c1 | 312.0
COCNC(=O)c1cccc(C[O])c1: COCNC(=O)c1cccc(C[O-])c1 | 244.6